Distorted molecules: computed positions (Å) and forces (eV/Å, ±0.009); atoms in the order of the SMILES, hydrogens last

C1=C[C@@H](c2ccco2)[C@@H](c2ccco2)CC1

Energy above the relaxed shape: 2.38 eV

atom x y z Fx Fy Fz
C1 -0.26 3.13 0.33 0.94 1.04 -7.57
C2 -0.09 2.21 1.14 0.35 -4.34 8.97
C3 0.40 0.80 1.01 -2.64 -0.47 -1.99
C4 -0.74 -0.18 1.24 0.85 -1.57 2.20
C5 -0.78 -1.33 2.08 -1.98 2.23 -3.10
C6 -2.05 -1.94 1.85 -0.07 5.99 -3.33
C7 -2.72 -0.96 0.98 -1.78 -5.39 1.97
O8 -1.94 0.00 0.64 1.57 1.62 -0.74
C9 0.98 0.62 -0.39 0.00 -1.10 -1.16
C10 1.15 -0.83 -0.77 1.52 3.58 2.68
C11 0.66 -1.60 -1.71 0.51 -2.38 -0.14
C12 1.29 -2.86 -1.44 -0.89 -2.45 -0.90
C13 2.07 -2.78 -0.35 -0.93 2.82 -0.89
O14 2.03 -1.46 0.05 0.10 -0.86 0.19
C15 0.15 1.28 -1.43 -2.47 1.63 -2.47
C16 0.05 2.79 -1.22 1.18 1.62 2.11
H17 -0.45 4.09 0.60 -0.95 2.64 0.64
H18 -0.34 2.38 2.30 0.53 0.06 -2.48
H19 1.14 0.50 1.68 0.98 0.10 1.26
H20 0.00 -1.68 2.64 1.75 -0.71 1.24
H21 -2.56 -2.66 2.32 -1.30 -2.65 1.46
H22 -3.73 -1.09 0.51 1.48 0.66 0.60
H23 1.90 1.16 -0.37 0.97 -0.10 -0.12
H24 -0.07 -1.37 -2.42 -0.81 0.31 -0.98
H25 1.08 -3.84 -1.90 0.09 0.69 -0.13
H26 2.73 -3.39 0.15 1.06 -1.27 0.88
H27 0.48 1.19 -2.50 0.15 -0.54 1.27
H28 -0.92 0.90 -1.46 1.20 0.12 0.29
H29 1.02 3.33 -1.50 -0.90 -0.87 0.50
H30 -0.67 3.33 -1.83 -0.52 -0.42 -0.26

FCC[C@@H](Br)c1cccs1

Energy above the relaxed shape: 0.59 eV

atom x y z Fx Fy Fz
F1 1.97 -1.98 -0.68 -0.05 -0.19 -0.18
C2 1.94 -0.62 -0.98 0.97 0.08 1.14
C3 2.04 0.14 0.38 -7.91 2.54 -5.42
C4 0.69 -0.13 1.14 1.20 -0.22 0.31
Br5 0.86 0.81 2.86 -0.09 0.04 0.15
C6 -0.59 0.22 0.48 0.33 0.09 -0.20
C7 -1.67 -0.61 0.30 0.05 -0.02 0.02
C8 -2.73 0.01 -0.41 0.01 -0.02 0.01
C9 -2.45 1.30 -0.75 0.03 0.05 -0.01
S10 -0.89 1.77 -0.21 0.00 0.01 -0.01
H11 1.05 -0.43 -1.58 -0.03 0.23 0.33
H12 2.83 -0.39 -1.56 0.01 -0.08 -0.16
H13 2.82 -0.06 0.89 5.04 -1.40 3.33
H14 1.97 1.24 0.07 0.58 -1.08 0.61
H15 0.67 -1.18 1.41 -0.12 -0.01 0.05
H16 -1.68 -1.63 0.66 0.00 -0.01 -0.01
H17 -3.66 -0.48 -0.65 0.00 0.00 0.01
H18 -3.07 2.00 -1.28 0.00 0.00 0.01

CC(C)(C)C(=N)CBr

Energy above the relaxed shape: 0.33 eV

atom x y z Fx Fy Fz
C1 -0.85 0.80 1.50 2.40 0.94 -2.41
C2 -0.13 -0.07 0.39 -0.88 0.54 0.54
C3 -1.18 -1.13 -0.08 1.28 0.56 -1.68
C4 1.08 -0.76 1.01 -1.01 -0.98 0.82
C5 0.38 0.78 -0.78 -0.56 1.65 0.95
N6 0.49 2.07 -0.79 -0.62 -0.52 1.40
C7 0.85 0.11 -2.00 0.88 -1.32 -0.64
Br8 -0.60 -0.03 -3.32 0.24 -0.04 0.18
H9 -1.67 1.34 1.05 -0.26 0.22 0.05
H10 -1.19 0.16 2.24 -0.79 -1.29 1.60
H11 -0.11 1.50 1.94 -0.59 -0.29 -0.11
H12 -1.45 -1.72 0.76 -0.42 -0.45 0.62
H13 -0.68 -1.80 -0.84 -0.80 0.60 0.69
H14 -2.05 -0.61 -0.54 0.49 -0.55 0.31
H15 1.55 -1.47 0.33 0.30 0.08 -0.27
H16 1.78 -0.07 1.43 0.49 0.45 -0.11
H17 0.74 -1.38 1.86 0.05 0.22 -0.31
H18 0.11 2.49 0.12 0.56 -0.74 -1.37
H19 1.24 -0.93 -1.82 -0.55 0.95 -0.23
H20 1.63 0.70 -2.47 -0.21 -0.04 -0.03

Cc1ccc(/C=C\[C@@H]([SiH3])C=O)cc1

Energy above the relaxed shape: 0.46 eV

atom x y z Fx Fy Fz
C1 -3.63 1.41 -2.00 0.47 2.41 -1.30
C2 -2.29 0.87 -1.68 -0.34 -0.77 0.13
C3 -1.95 -0.41 -2.09 1.00 -1.34 -0.38
C4 -0.67 -0.96 -1.75 -1.70 0.68 -1.07
C5 0.27 -0.24 -1.04 -2.06 1.62 0.12
C6 1.54 -0.79 -0.75 1.84 -1.45 -1.13
C7 2.17 -0.79 0.41 2.26 -0.93 0.80
C8 1.65 -0.30 1.71 0.04 1.12 0.11
Si9 1.56 -1.73 2.93 -0.88 0.45 0.79
C10 2.55 0.80 2.28 -0.33 0.08 0.74
O11 2.13 1.76 2.90 0.26 -0.57 -0.57
C12 -0.13 1.06 -0.62 0.51 -0.90 -0.13
C13 -1.37 1.58 -0.91 0.33 0.07 -0.08
H14 -3.62 1.90 -3.04 -0.09 -0.71 1.44
H15 -3.92 2.21 -1.29 0.08 -0.39 -0.30
H16 -4.37 0.66 -1.99 -0.88 -0.86 -0.02
H17 -2.65 -1.02 -2.73 0.79 0.79 0.88
H18 -0.42 -1.92 -2.15 0.08 -0.53 -0.04
H19 2.05 -1.37 -1.56 -0.56 0.69 0.58
H20 3.21 -1.28 0.46 -1.73 0.73 -0.13
H21 0.63 0.14 1.61 0.50 -0.31 0.18
H22 2.90 -2.28 3.14 0.32 -0.15 0.01
H23 0.66 -2.75 2.36 0.11 0.03 0.07
H24 1.01 -1.22 4.27 0.34 -0.37 -0.79
H25 3.65 0.64 2.18 -0.45 0.00 -0.18
H26 0.59 1.63 -0.07 0.11 0.34 0.17
H27 -1.63 2.56 -0.56 -0.04 0.25 0.09

Nc1ccc([C@@H]2C=CCC[C@H]2[C@@H]2CO2)cc1

Energy above the relaxed shape: 3.34 eV

atom x y z Fx Fy Fz
N1 4.65 -1.89 -0.80 -0.17 6.90 -0.92
C2 3.27 -1.52 -0.85 1.19 1.91 -0.19
C3 2.85 -0.17 -1.12 8.90 -0.36 -0.98
C4 1.64 0.27 -1.03 -1.27 5.31 -1.50
C5 0.66 -0.52 -0.71 -4.73 -4.58 1.67
C6 -0.84 -0.10 -0.56 1.49 -5.13 -1.03
C7 -1.11 0.94 -1.48 -1.95 4.06 -0.31
C8 -1.41 2.22 -1.09 0.53 -1.06 1.43
C9 -1.43 2.65 0.42 0.07 -3.96 -1.98
C10 -0.81 1.42 1.19 3.71 6.32 3.91
C11 -1.21 0.14 0.85 -2.45 -4.43 1.02
C12 -2.77 -0.01 0.99 4.35 -5.14 4.97
C13 -3.19 -0.54 2.34 -0.81 -0.34 -3.90
O14 -3.13 -1.44 1.09 -0.40 2.53 1.18
C15 0.98 -1.88 -0.49 -0.76 -1.19 1.40
C16 2.29 -2.38 -0.49 -0.35 -1.49 -0.07
H17 5.25 -1.31 -1.49 -1.47 -1.37 1.68
H18 4.76 -2.79 -0.98 0.70 -5.12 -0.99
H19 3.75 0.60 -1.41 -2.23 -1.90 0.62
H20 1.39 1.31 -1.32 0.34 -0.46 0.35
H21 -1.39 -1.07 -0.88 0.66 1.59 0.37
H22 -1.24 0.74 -2.53 0.36 -0.28 -0.42
H23 -1.63 3.00 -1.77 -0.24 0.42 -0.88
H24 -2.46 2.82 0.70 -0.07 0.19 0.25
H25 -0.83 3.48 0.58 0.83 1.57 0.31
H26 0.36 1.47 1.18 -1.74 0.10 -0.78
H27 -0.88 1.71 2.29 -0.62 -0.71 -0.82
H28 -0.75 -0.68 1.59 -0.94 1.70 -1.80
H29 -3.32 0.58 0.43 -3.06 2.64 -2.63
H30 -2.50 -0.87 3.05 1.12 -0.05 0.85
H31 -4.19 -0.36 2.70 -0.23 -0.07 -0.08
H32 0.24 -2.62 -0.11 0.08 0.91 -0.59
H33 2.58 -3.46 -0.27 -0.85 1.46 -0.18

C#CCCC=C=CCN

Energy above the relaxed shape: 1.43 eV

atom x y z Fx Fy Fz
C1 -0.87 1.58 -2.04 0.68 5.58 -0.01
C2 -1.09 0.44 -1.94 -0.78 -4.27 -0.13
C3 -1.37 -1.01 -1.89 -0.56 0.53 -3.19
C4 -1.22 -1.54 -0.56 1.63 -2.71 1.69
C5 0.17 -1.44 0.01 1.76 -2.60 -2.68
C6 0.59 -0.85 1.07 -1.21 -1.01 -1.14
C7 0.88 -0.17 2.08 1.93 2.87 3.55
C8 1.37 1.34 1.97 -2.46 -0.56 0.92
N9 1.30 1.88 0.59 5.90 2.35 5.78
H10 -0.77 2.68 -2.02 0.00 -1.52 -0.14
H11 -0.71 -1.56 -2.61 -0.46 0.63 0.55
H12 -2.42 -1.19 -2.26 0.88 0.29 0.27
H13 -1.82 -1.08 0.13 -1.89 1.27 1.51
H14 -1.53 -2.62 -0.56 0.29 0.64 0.00
H15 0.98 -2.06 -0.56 -1.43 1.19 0.83
H16 0.97 -0.55 3.14 -0.34 0.07 -1.18
H17 2.33 1.37 2.52 -0.17 0.44 -1.02
H18 0.63 1.90 2.66 1.05 -0.51 -1.11
H19 0.54 1.67 0.18 -6.84 -1.69 -2.97
H20 1.97 1.38 0.11 2.01 -0.99 -1.51